Relaxed molecules, calculated positions (bohr). Atoms in no particular order

Positions:
C1 0.981 -1.712 -1.264
H2 4.696 1.312 -3.470
H3 1.172 -3.178 -2.707
C4 -2.197 -0.634 2.334
C5 -1.706 -1.591 -0.299
F6 2.905 6.104 -0.777
H7 -0.571 -0.134 3.464
C8 -2.572 -3.388 1.717
C9 1.902 3.860 0.044
H10 0.365 2.256 -4.613
H11 0.017 4.270 0.773
H12 -4.482 -4.094 1.630
Si13 2.059 1.379 -2.575
H14 -3.858 0.502 2.663
F15 3.340 3.089 2.066
H16 -1.192 -4.708 2.436
H17 -3.112 -1.091 -1.700
H18 2.249 -2.238 0.280

Bonds of each atom but hydrogen, with their lengths:
C1: H3 2.066, C5 2.858, Si13 3.526, H18 2.066
C4: C5 2.844, H7 2.042, C8 2.847, H14 2.039
C5: C1 2.858, C4 2.844, C8 2.836, H17 2.047
F6: C9 2.591
C8: C4 2.847, C5 2.836, H12 2.038, H16 2.041
C9: F6 2.591, H11 2.062, Si13 3.611, F15 2.598
Si13: C1 3.526, H2 2.786, C9 3.611, H10 2.791
F15: C9 2.598

SMILES: FC(F)[SiH2]CC1CC1

Atoms in the order of the SMILES: F15, C9, F6, Si13, C1, C5, C4, C8

---

Positions:
H1 -2.455 -4.825 -3.981
H2 -3.165 -0.752 6.336
C3 -1.673 -2.286 -0.972
H4 -5.950 -3.190 1.882
H5 -4.737 -4.927 -1.516
C6 4.860 0.572 -1.558
H7 -1.029 2.885 -0.529
C8 6.273 2.685 -0.922
O9 1.661 -3.087 -3.788
C10 5.004 4.843 -0.158
H11 8.310 2.689 -1.015
Cl12 -5.449 -1.562 -4.324
C13 1.010 2.821 -0.610
H14 -0.661 -0.720 2.516
H15 1.497 6.705 0.564
F16 6.359 6.894 0.451
C17 2.399 4.968 -0.007
H18 5.774 -1.137 -2.202
C19 2.228 0.613 -1.379
C20 -3.479 -3.722 -2.589
C21 -4.669 -1.681 5.310
C22 0.805 -1.684 -2.174
C23 -2.121 -1.705 1.469
H24 -6.386 -2.102 6.329
C25 -4.404 -2.284 2.866

Bonds of each atom but hydrogen, with their lengths:
C3: C20 2.818, C22 2.819, C23 2.549
C6: C8 2.620, H18 2.042, C19 2.638
C8: C6 2.620, C10 2.617, H11 2.039
O9: C22 2.304
C10: C8 2.617, F16 2.532, C17 2.612
Cl12: C20 3.400
C13: H7 2.042, C17 2.627, C19 2.636
F16: C10 2.532
C17: C10 2.612, C13 2.627, H15 2.039
C19: C6 2.638, C13 2.636, C22 2.817
C20: H1 2.050, C3 2.818, H5 2.046, Cl12 3.400
C21: H2 2.044, H24 2.041, C25 2.531
C22: C3 2.819, O9 2.304, C19 2.817
C23: C3 2.549, H14 2.049, C25 2.738
C25: H4 2.044, C21 2.531, C23 2.738

Double bonds: C3=C23, O9=C22, C21=C25
Aromatic bonds: C6:C8, C6:C19, C8:C10, C10:C17, C13:C17, C13:C19

SMILES: C=C/C=C(\CCl)C(=O)c1ccc(F)cc1

Atoms in the order of the SMILES: C21, C25, C23, C3, C20, Cl12, C22, O9, C19, C13, C17, C10, F16, C8, C6